# Calculated heats of reaction (isolated molecules, 298.15 K, from a machine-learned potential, ±4 kJ/mol)

| reaction | type | reaction enthalpy (kJ/mol) |
| --- | --- | --- |
| COc1ccc(C=CC[SiH3])cc1 + chlorine, ClCl = [SiH3]CC=Cc1ccc(OCCl)cc1 + hydrogen chloride, Cl | chlorination of a saturated carbon | -126.3 |
| COc1ccc(CC=COc2ccccc2)cc1 + hydrogen bromide, Br = COc1ccc(CCC(Br)Oc2ccccc2)cc1 | addition of hydrogen bromide to the C=C bond | -81.6 |
| COc1ccc(CC=Cc2ccc(Cl)cc2)cc1 + water, O = COc1ccc(CC(O)Cc2ccc(Cl)cc2)cc1 | addition of water to the C=C bond | -42.1 |
| CP(C)(=O)C=CCCO + bromine, BrBr = CP(C)(=O)C(Br)C(Br)CCO | addition of bromine to the C=C bond | -101.9 |